Calculated reaction enthalpies from bond strengths (isolated molecules, 298.15 K, bond dissociation enthalpies in kJ/mol, ±2 kJ/mol):

COP(=O)(OC)OCC(=O)CS + Br → CBr + COP(=O)(O)OCC(=O)CS
Broken: C-O in COP(=O)(OC)OCC(=O)CS 386.5, Br-H in Br 364.7
Formed: C-Br in CBr 293.5, O-H in COP(=O)(O)OCC(=O)CS 497.7
ΔH = 751.2 - 791.2 = -40.0 kJ/mol